Bond strengths (computed, isolated molecules, 298.15 K, machine-learned potential, ±0.5 kcal/mol):

CC(O)(C#N)c1ccncc1:

bond: radicals formed | bond dissociation enthalpy (kcal/mol)
C-C: [CH3] + N#C[C](O)c1ccncc1 | 69.7
C-O: C[C](C#N)c1ccncc1 + [OH] | 76.0
C-C: C[C](O)C#N + [c]1ccncc1 | 87.6
C-C: C[C](O)c1ccncc1 + [C]#N | 99.8
C-H: [CH2]C(O)(C#N)c1ccncc1 + [H] | 104.4
C-H: CC(O)(C#N)c1c[c]ncc1 + [H] | 107.7
O-H: CC([O])(C#N)c1ccncc1 + [H] | 108.7
C-H: CC(O)(C#N)c1[c]cncc1 + [H] | 114.1

O=NCCCF:

C-N: [N]=O + [CH2]CCF | 39.9
C-C: [CH2]N=O + [CH2]CF | 60.8
C-H: O=N[CH]CCF + [H] | 69.4
C-C: [CH2]CN=O + [CH2]F | 90.6
C-H: O=NC[CH]CF + [H] | 98.9
C-H: O=NCC[CH]F + [H] | 99.6
C-F: [CH2]CCN=O + [F] | 113.0